## Tautomers, calculated (isolated molecules, 298.15 K, ±0.7 kcal/mol)

{"tautomer_a": "CCOCc1c[nH]c2c(Cl)cc(Br)c(=S)c-2n1", "tautomer_b": "CCOCc1cnc2c(Cl)cc(Br)c(S)c2n1", "delta_h_a_to_b_kcal_per_mol": -26.3, "delta_g_a_to_b_kcal_per_mol": -26.4, "b_at_equilibrium": ">99"}
{"tautomer_a": "CC(C)(C)c1ncc(C(=N)O)cn1", "tautomer_b": "CC(C)(C)c1ncc(C(N)=O)cn1", "delta_h_a_to_b_kcal_per_mol": -11.3, "delta_g_a_to_b_kcal_per_mol": -11.7, "b_at_equilibrium": ">99"}